Bonds broken and formed, calculated (isolated molecules, 298.15 K, bond dissociation enthalpies in kJ/mol, ±2 kJ/mol)

CC(=O)CC(S)=NO + C -> CC + O=CCC(S)=NO
Broken: C-C in CC(=O)CC(S)=NO 359, C-H in C 438
Formed: C-C in CC 377, C-H in O=CCC(S)=NO 377
ΔH = 797 - 754 = 43 kJ/mol

CC(=O)CCC=NO + BrBr -> CC(=O)CCC(Br)=NO + Br
Broken: C-H in CC(=O)CCC=NO 437, Br-Br in BrBr 192
Formed: C-Br in CC(=O)CCC(Br)=NO 317, H-Br in Br 365
ΔH = 629 - 682 = -53 kJ/mol